**Isomers, computed (isolated molecules, 298.15 K)**

C12H15F3N4O4 (±1.4 kJ/mol)

isomer: relative enthalpy (kJ/mol)
CC(=O)c1ccc([C@H](N)N[C@@]2([N+](=O)[O-])CC[C@H]2OC(F)(F)F)[nH]1: 0.0
CC(=O)c1ccc([C@H](N)N[C@]2([N+](=O)[O-])CC[C@@H]2OC(F)(F)F)[nH]1: 1.0
CC(=O)c1ccc([C@H](N)N[C@]2([N+](=O)[O-])CC[C@H]2OC(F)(F)F)[nH]1: 3.3
CC(=O)c1ccc([C@H](N)N[C@@]2([N+](=O)[O-])CC[C@@H]2OC(F)(F)F)[nH]1: 3.9

C12H7N7O3S (±1.4 kJ/mol)

Cc1nnc2cc([N+](=O)[O-])c(C=O)nc2c1/C=N/c1ncsn1: 0.0
Cc1nnc2cc([N+](=O)[O-])c(C=O)nc2c1/C=N\c1ncsn1: 11.8

C9H13O3P (±2 kJ/mol)

CO[P@](C)(=O)OCc1ccccc1: 0.0
C=C/C=C(/C(=O)OC)C(=O)P(C)C: 355.8
C=C/C=C(/C(=O)C(=O)OC)P(C)C: 369.9

C6H10Br2 (±1.5 kJ/mol)

Br[C@@H]1CC[C@@H](Br)CC1: 0.0
Br[C@H]1CCC[C@H](Br)C1: 3.3
BrC[C@H](Br)C1CCC1: 112.7
C=CCCCC(Br)Br: 115.2
BrC(Br)CCC1CC1: 139.0

C8H15F2NO (±2 kJ/mol)

OCC[C@]1(C(F)F)CCCNC1: 0.0
OC[C@H]1CCN[C@@H](C(F)F)CC1: 14.0

C7H7NO4 (±0.9 kJ/mol)

CC#CC(=O)/C=C/[C@H](O)[N+](=O)[O-]: 0.0
CC#CC(=O)/C=C\[C@H](O)[N+](=O)[O-]: 9.3